Conformers, calculated (gas phase, atoms numbered as in the SMILES, hydrogens last, from a machine-learned potential, ±0.4 kJ/mol)

N[C@](NO)([C@@H]1CCc2cncnc2C1)[C@H](O)/C=N\O:

conformer	shape	energy above the lowest (kJ/mol)
1	H20-N1-C2-N3 59°; N1-C2-N3-O4 -159°; C2-N3-O4-H23 -133°; N1-C2-C5-C6 64°; N1-C2-C15-O16 -61°	0.00
2	H20-N1-C2-N3 51°; N1-C2-N3-O4 -45°; C2-N3-O4-H23 122°; N1-C2-C5-C6 69°; N1-C2-C15-O16 -54°	3.13
3	H20-N1-C2-N3 73°; N1-C2-N3-O4 49°; C2-N3-O4-H23 -125°; N1-C2-C5-C6 56°; N1-C2-C15-O16 34°; hydrogen bond N3-H···O19 2.15 Å; hydrogen bond O16-H···N1 1.97 Å	3.43
4	H20-N1-C2-N3 -73°; N1-C2-N3-O4 -175°; C2-N3-O4-H23 -136°; N1-C2-C5-C6 50°; N1-C2-C15-O16 164°; hydrogen bond N1-H···O19 2.23 Å; hydrogen bond O16-H···O4 2.08 Å	3.88
5	H20-N1-C2-N3 -64°; N1-C2-N3-O4 -168°; C2-N3-O4-H23 -135°; N1-C2-C5-C6 -166°; N1-C2-C15-O16 72°; hydrogen bond O16-H···O19 1.86 Å	5.89

N[C@H](NO)C1(Br)CCCCC1:

conformer	shape	energy above the lowest (kJ/mol)
1	H12-N1-C2-N3 -60°; N1-C2-N3-O4 66°; C2-N3-O4-H16 123°; N1-C2-C5-Br6 -60°; C2 on C5 equatorial; Br6 on C5 axial	0.00
2	H12-N1-C2-N3 51°; N1-C2-N3-O4 -60°; C2-N3-O4-H16 129°; N1-C2-C5-Br6 -180°; C2 on C5 equatorial; Br6 on C5 axial	3.72
3	H12-N1-C2-N3 -157°; N1-C2-N3-O4 72°; C2-N3-O4-H16 -134°; N1-C2-C5-Br6 -175°; C2 on C5 equatorial; Br6 on C5 axial	5.42
4	H12-N1-C2-N3 -62°; N1-C2-N3-O4 -36°; C2-N3-O4-H16 -102°; N1-C2-C5-Br6 64°; C2 on C5 equatorial; Br6 on C5 axial	5.84
5	H12-N1-C2-N3 -170°; N1-C2-N3-O4 142°; C2-N3-O4-H16 133°; N1-C2-C5-Br6 -65°; C2 on C5 equatorial; Br6 on C5 axial	8.12

N[C@H](NO)OB(O)C[C@H]1SCC[C@H]2CCCO[C@@H]21:

conformer	shape	energy above the lowest (kJ/mol)
1	H19-N1-C2-N3 76°; N1-C2-N3-O4 165°; C2-N3-O4-H23 111°; N1-C2-O5-B6 68°; C2-O5-B6-O7 17°	0.00
2	H19-N1-C2-N3 -77°; N1-C2-N3-O4 77°; C2-N3-O4-H23 -126°; N1-C2-O5-B6 -84°; C2-O5-B6-O7 -11°	6.07
3	H19-N1-C2-N3 -179°; N1-C2-N3-O4 -53°; C2-N3-O4-H23 -111°; N1-C2-O5-B6 -69°; C2-O5-B6-O7 -6°	9.95
4	H19-N1-C2-N3 57°; N1-C2-N3-O4 -49°; C2-N3-O4-H23 -111°; N1-C2-O5-B6 -178°; C2-O5-B6-O7 -25°	13.60
5	H19-N1-C2-N3 -53°; N1-C2-N3-O4 50°; C2-N3-O4-H23 123°; N1-C2-O5-B6 -88°; C2-O5-B6-O7 -7°	27.13

N[C@H](NO)OB(O)C[C@H]1SCC[C@@H]2CCCO[C@H]21:

conformer	shape	energy above the lowest (kJ/mol)
1	H19-N1-C2-N3 -72°; N1-C2-N3-O4 -69°; C2-N3-O4-H23 69°; N1-C2-O5-B6 178°; C2-O5-B6-O7 1°; C8 on C9 axial; C14 on C13 equatorial; O17 on C18 equatorial; C12 on C13 equatorial; C9 on C18 equatorial; hydrogen bond N3-H···O7 2.25 Å	0.00
2	H19-N1-C2-N3 -166°; N1-C2-N3-O4 59°; C2-N3-O4-H23 126°; N1-C2-O5-B6 -172°; C2-O5-B6-O7 -30°; C8 on C9 axial; C14 on C13 equatorial; O17 on C18 equatorial; C12 on C13 equatorial; C9 on C18 equatorial	1.51
3	H19-N1-C2-N3 52°; N1-C2-N3-O4 -67°; C2-N3-O4-H23 -50°; N1-C2-O5-B6 -69°; C2-O5-B6-O7 170°; C8 on C9 axial; C14 on C13 equatorial; O17 on C18 equatorial; C12 on C13 equatorial; C9 on C18 equatorial; hydrogen bond O4-H···O5 2.14 Å	4.96
4	H19-N1-C2-N3 -172°; N1-C2-N3-O4 172°; C2-N3-O4-H23 -50°; N1-C2-O5-B6 73°; C2-O5-B6-O7 10°; C8 on C9 axial; C14 on C13 equatorial; O17 on C18 equatorial; C12 on C13 equatorial; C9 on C18 equatorial	12.90